Geometry (computed, isolated molecules, Å, at the energy minimum)

25
C9H15N
C 1.4587 0.2192 0.2917
C 0.4646 -1.7817 0.9347
H -1.8082 -1.3107 -1.4324
N -0.9865 1.3837 0.0800
H -1.1161 1.4518 1.0839
H -0.9914 -0.4583 1.3219
C -1.9359 -0.9145 -0.4258
C 1.8289 1.4704 -0.5578
C -0.6451 -0.8808 0.3677
H 1.5038 2.4132 -0.1250
H 0.9679 -0.2200 2.4150
H 2.8447 1.5458 -0.9380
H 1.1175 0.1580 -2.1979
H 0.0918 -2.4604 1.7005
H -3.0692 0.9473 0.0838
H 1.0073 -2.3652 0.1892
H -2.3160 0.9731 -1.5067
C -2.1817 0.6563 -0.4742
C 0.0460 0.3526 -0.2106
H 2.3968 -1.0864 1.8197
H -2.7590 -1.4402 0.0559
C 0.7112 0.9146 -1.5286
H 1.8221 -0.5398 -0.4151
C 1.4297 -0.6753 1.5366
H 0.1182 1.6471 -2.0686

Structure: C1C[C@H]2CC[C@@H]3CC[C@@]23N1